**Heats of reaction (computed, isolated molecules, 298.15 K, ±0.8 kcal/mol)**

reaction: type; heat of reaction (kcal/mol); ΔG (kcal/mol)
c1ccc(-c2ccc(C3CO3)[nH]2)cc1 + O[N+](=O)[O-] = O=[N+]([O-])c1cc(C2CO2)[nH]c1-c1ccccc1 + O: nitration of the aromatic ring with nitric acid; -28.7; -27.2
CC(C)CC=Cc1cccc([N+](=O)[O-])c1 + C = CC + CCCC=Cc1cccc([N+](=O)[O-])c1: exchange of groups with methane; 4.7; 3.2
O=C(Cc1ccccc1)CP(=O)(O)O + ClCl = O=C(Cc1cccc(Cl)c1)CP(=O)(O)O + Cl: chlorination of the aromatic ring; -29.2; -28.0
CCC#[N+][O-] + ClCl = [O-][N+]#CCCCl + Cl: chlorination of a saturated carbon; -26.7; -26.2